## Interaction energies, calculated (gas phase, molecules kept rigid in the shapes that they have in contact, zero with the same shapes far apart, ±0.4 kJ/mol)

### CC[C@@H](Cl)Br and c1ccoc1, Cl···C

distance (Å),interaction energy (kJ/mol)
3.36,-10
3.56,-17
3.76,-18
3.96,-17
4.16,-15
4.46,-12
4.76,-10
5.26,-6
5.76,-4
6.76,-2
7.76,-1
9.76,0

### BCC(C)=O and F, O···H

distance (Å),interaction energy (kJ/mol)
1.26,-7
1.46,-41
1.66,-47
1.86,-44
2.06,-38
2.36,-28
2.66,-20
3.16,-12
3.66,-7
4.66,-3
5.66,-2
7.66,-1

### [F-] and FC(F)F, F···H

distance (Å),interaction energy (kJ/mol)
1.12,-65
1.32,-118
1.52,-129
1.72,-123
1.92,-111
2.22,-92
2.52,-75
3.02,-54
3.52,-41
4.52,-25
5.52,-16
7.52,-8

### OB(O)C1CC1 and c1ccsc1, H···S

distance (Å),interaction energy (kJ/mol)
2.58,-11
2.78,-20
2.98,-22
3.18,-21
3.38,-18
3.68,-14
3.98,-11
4.48,-7
4.98,-4
5.98,-2
6.98,-1
8.98,0

### CO[C@@H](F)Cl and Br, O···Br

distance (Å),interaction energy (kJ/mol)
3.01,-4
3.21,-13
3.41,-15
3.61,-14
3.81,-12
4.11,-9
4.41,-6
4.91,-3
5.41,-2
6.41,-1
7.41,0
9.41,0

### c1ccc2[nH]ccc2c1 and C1=CCC=C1, N···C

distance (Å),interaction energy (kJ/mol)
2.87,-13
3.07,-23
3.27,-25
3.47,-24
3.67,-21
3.97,-16
4.27,-12
4.77,-8
5.27,-5
6.27,-2
7.27,-1
9.27,0